# Calculated geometry (gas phase, Å, at the energy minimum)

28
C9H11N5O3
H 1.57 -1.33 -0.24
C 1.56 1.06 3.70
O -0.99 1.47 4.76
H -1.10 0.13 -4.15
H -2.72 0.04 -3.45
H 1.21 1.40 4.67
H -1.76 -0.31 -1.20
C -1.70 -0.31 -3.35
H -1.14 1.46 1.56
N 2.63 0.21 1.41
H -0.54 -3.34 -3.52
N 0.62 0.45 0.24
C 1.34 0.54 1.44
N -1.54 1.61 3.49
H 0.21 -1.82 -4.14
C 0.71 1.00 2.61
O -1.74 -1.72 -3.51
C -1.10 0.04 -1.99
H -0.98 1.12 -1.89
N 2.85 0.72 3.65
C 0.87 -0.54 -0.52
C -0.71 1.37 2.55
H -1.74 1.65 5.33
C -0.46 -2.26 -3.39
N 3.37 0.30 2.51
H 0.94 -0.24 -2.60
O 0.10 -2.05 -2.11
C 0.24 -0.66 -1.86
SMILES: O/N=C\c1cnnnc1/N=C/[C@@H]1CCOCO1